## Conformers (computed, gas phase, atoms numbered as in the SMILES, hydrogens last, ±0.4 kJ/mol)

### CC(C)(C)/C(=N\O)[C@H]1CCNC[C@@H]1Cl

conformer	shape	energy above the lowest (kJ/mol)
1	C1-C2-C5-N6 61°; C5-N6-O7-H24 178°; C2-C5-C8-C9 98°; C5 on C8 equatorial; Cl14 on C13 equatorial	0.00
2	C1-C2-C5-N6 61°; C5-N6-O7-H24 178°; C2-C5-C8-C9 102°; C5 on C8 equatorial; Cl14 on C13 equatorial	0.45
3	C1-C2-C5-N6 9°; C5-N6-O7-H24 178°; C2-C5-C8-C9 104°; C5 on C8 equatorial; Cl14 on C13 equatorial	7.74
4	C1-C2-C5-N6 176°; C5-N6-O7-H24 -179°; C2-C5-C8-C9 155°; C5 on C8 axial; Cl14 on C13 axial	8.98
5	C1-C2-C5-N6 175°; C5-N6-O7-H24 -179°; C2-C5-C8-C9 -72°; C5 on C8 equatorial; Cl14 on C13 equatorial	12.75

### CC(C)(C)/C(=N/O)c1ccc(O[C@H](C(F)F)[Si](C)(C)C)cc1

conformer	shape	energy above the lowest (kJ/mol)
1	C1-C2-C5-N6 1°; C5-N6-O7-H32 -180°; C2-C5-C8-C9 96°; C10-C11-O12-C13 -178°; C11-O12-C13-C14 -80°	0.00
2	C1-C2-C5-N6 -1°; C5-N6-O7-H32 -180°; C2-C5-C8-C9 -90°; C10-C11-O12-C13 -153°; C11-O12-C13-C14 -108°	2.21
3	C1-C2-C5-N6 -121°; C5-N6-O7-H32 -180°; C2-C5-C8-C9 -90°; C10-C11-O12-C13 25°; C11-O12-C13-C14 -107°	2.75
4	C1-C2-C5-N6 -1°; C5-N6-O7-H32 -180°; C2-C5-C8-C9 -90°; C10-C11-O12-C13 -162°; C11-O12-C13-C14 -164°	4.62
5	C1-C2-C5-N6 0°; C5-N6-O7-H32 -180°; C2-C5-C8-C9 -88°; C10-C11-O12-C13 15°; C11-O12-C13-C14 -97°	6.68